Bonds broken and formed, computed (isolated molecules, 298.15 K, bond dissociation enthalpies in kcal/mol, from a machine-learned potential, ±0.6 kcal/mol):

CC(=O)NC1(SCc2ncns2)CCO1 + hydrogen chloride, Cl → acetyl chloride, CC(=O)Cl + NC1(SCc2ncns2)CCO1: ΔH 12.3 kcal/mol
  broken: C-N in CC(=O)NC1(SCc2ncns2)CCO1 95.9, Cl-H in hydrogen chloride, Cl 103.0
  formed: C-Cl in acetyl chloride, CC(=O)Cl 84.2, N-H in NC1(SCc2ncns2)CCO1 102.4

O=C1CC(Cc2ccccc2)CCN1CO + chloromethane, CCl → methane, C + O=C1CC(Cc2ccc(Cl)cc2)CCN1CO: ΔH -5.2 kcal/mol
  broken: H-C in O=C1CC(Cc2ccccc2)CCN1CO 113.0, C-Cl in chloromethane, CCl 83.6
  formed: H-C in methane, C 104.7, C-Cl in O=C1CC(Cc2ccc(Cl)cc2)CCN1CO 97.1

CC(C)CCCN(C)C + bromine, BrBr → CC(C)C(Br)CCN(C)C + hydrogen bromide, Br: ΔH -14.8 kcal/mol
  broken: C-H in CC(C)CCCN(C)C 99.3, Br-Br in bromine, BrBr 46.0
  formed: C-Br in CC(C)C(Br)CCN(C)C 72.9, H-Br in hydrogen bromide, Br 87.2